Molecules relaxed and distorted: calculated positions (Å); atoms in the order of the SMILES, hydrogens last

NCCCCc1ccco1

1.14 eV higher:
| atom | x (Å) | y (Å) | z (Å) |
| --- | --- | --- | --- |
| N1 | -0.80 | -0.48 | -2.98 |
| C2 | 0.33 | -0.24 | -2.00 |
| C3 | 0.37 | -1.29 | -0.92 |
| C4 | -0.94 | -1.30 | -0.07 |
| C5 | -1.34 | 0.07 | 0.45 |
| C6 | -0.29 | 0.67 | 1.37 |
| C7 | 0.45 | 1.80 | 1.19 |
| C8 | 1.41 | 1.79 | 2.39 |
| C9 | 1.17 | 0.70 | 3.03 |
| O10 | 0.17 | -0.04 | 2.48 |
| H11 | -0.77 | -1.36 | -3.35 |
| H12 | -0.81 | 0.25 | -3.67 |
| H13 | 1.34 | -0.27 | -2.54 |
| H14 | 0.36 | 0.81 | -1.63 |
| H15 | 1.24 | -1.01 | -0.22 |
| H16 | 0.55 | -2.34 | -1.33 |
| H17 | -0.84 | -1.99 | 0.79 |
| H18 | -1.83 | -1.57 | -0.68 |
| H19 | -2.25 | -0.05 | 1.08 |
| H20 | -1.50 | 0.77 | -0.30 |
| H21 | 0.37 | 2.61 | 0.53 |
| H22 | 2.13 | 2.44 | 2.67 |
| H23 | 1.62 | 0.13 | 3.92 |

Relaxed:
| atom | x (Å) | y (Å) | z (Å) |
| --- | --- | --- | --- |
| N1 | -0.79 | -0.49 | -2.94 |
| C2 | 0.34 | -0.25 | -2.04 |
| C3 | 0.34 | -1.25 | -0.90 |
| C4 | -0.95 | -1.28 | -0.09 |
| C5 | -1.33 | 0.08 | 0.50 |
| C6 | -0.25 | 0.67 | 1.34 |
| C7 | 0.49 | 1.80 | 1.26 |
| C8 | 1.40 | 1.78 | 2.36 |
| C9 | 1.15 | 0.63 | 3.03 |
| O10 | 0.15 | -0.06 | 2.42 |
| H11 | -0.70 | -1.39 | -3.38 |
| H12 | -0.80 | 0.19 | -3.68 |
| H13 | 1.31 | -0.31 | -2.55 |
| H14 | 0.25 | 0.76 | -1.65 |
| H15 | 1.18 | -1.02 | -0.24 |
| H16 | 0.52 | -2.26 | -1.30 |
| H17 | -0.84 | -2.00 | 0.73 |
| H18 | -1.77 | -1.62 | -0.72 |
| H19 | -2.24 | -0.03 | 1.10 |
| H20 | -1.56 | 0.79 | -0.29 |
| H21 | 0.39 | 2.57 | 0.51 |
| H22 | 2.14 | 2.51 | 2.62 |
| H23 | 1.57 | 0.18 | 3.91 |

N#CCC[C@H](Cl)c1ccc(C(F)(F)F)cc1

3.65 eV higher:
| atom | x (Å) | y (Å) | z (Å) |
| --- | --- | --- | --- |
| N1 | -1.91 | 2.01 | 2.90 |
| C2 | -1.35 | 2.37 | 1.90 |
| C3 | -0.51 | 2.68 | 0.84 |
| C4 | 0.97 | 2.32 | 1.08 |
| C5 | 1.26 | 0.85 | 1.51 |
| Cl6 | 2.89 | 0.60 | 1.86 |
| C7 | 0.66 | -0.16 | 0.52 |
| C8 | -0.42 | -0.88 | 0.80 |
| C9 | -1.03 | -1.67 | -0.18 |
| C10 | -0.33 | -1.86 | -1.40 |
| C11 | -1.11 | -2.78 | -2.37 |
| F12 | -1.66 | -3.85 | -1.98 |
| F13 | -0.28 | -3.20 | -3.26 |
| F14 | -2.01 | -2.02 | -3.33 |
| C15 | 0.66 | -1.12 | -1.75 |
| C16 | 1.27 | -0.20 | -0.82 |
| H17 | -0.81 | 2.08 | 0.03 |
| H18 | -0.58 | 3.60 | 0.67 |
| H19 | 1.51 | 2.43 | 0.14 |
| H20 | 1.27 | 2.82 | 1.89 |
| H21 | 0.85 | 0.57 | 2.44 |
| H22 | -0.95 | -0.74 | 1.84 |
| H23 | -1.88 | -2.34 | 0.15 |
| H24 | 1.16 | -1.21 | -2.69 |
| H25 | 2.15 | 0.15 | -1.03 |

Relaxed:
| atom | x (Å) | y (Å) | z (Å) |
| --- | --- | --- | --- |
| N1 | -1.96 | 1.97 | 2.91 |
| C2 | -1.33 | 2.26 | 1.99 |
| C3 | -0.48 | 2.58 | 0.84 |
| C4 | 0.99 | 2.26 | 1.11 |
| C5 | 1.20 | 0.81 | 1.52 |
| Cl6 | 2.96 | 0.55 | 1.79 |
| C7 | 0.67 | -0.17 | 0.50 |
| C8 | -0.46 | -0.92 | 0.81 |
| C9 | -1.01 | -1.77 | -0.14 |
| C10 | -0.43 | -1.87 | -1.40 |
| C11 | -1.05 | -2.75 | -2.44 |
| F12 | -1.66 | -3.81 | -1.91 |
| F13 | -0.16 | -3.19 | -3.33 |
| F14 | -1.99 | -2.08 | -3.14 |
| C15 | 0.71 | -1.13 | -1.71 |
| C16 | 1.25 | -0.28 | -0.76 |
| H17 | -0.84 | 2.02 | -0.02 |
| H18 | -0.59 | 3.64 | 0.61 |
| H19 | 1.57 | 2.46 | 0.20 |
| H20 | 1.38 | 2.91 | 1.90 |
| H21 | 0.73 | 0.62 | 2.48 |
| H22 | -0.92 | -0.84 | 1.78 |
| H23 | -1.89 | -2.36 | 0.09 |
| H24 | 1.16 | -1.22 | -2.68 |
| H25 | 2.15 | 0.29 | -0.99 |

CO/C(Cc1ccc(OC)cc1)=N/CC(F)(F)F

Relaxed:
| atom | x (Å) | y (Å) | z (Å) |
| --- | --- | --- | --- |
| C1 | -4.14 | 1.14 | -0.22 |
| O2 | -2.90 | 1.40 | -0.88 |
| C3 | -1.80 | 1.38 | -0.10 |
| C4 | -0.55 | 1.66 | -0.89 |
| C5 | 0.32 | 0.43 | -1.02 |
| C6 | 1.67 | 0.47 | -0.69 |
| C7 | 2.48 | -0.65 | -0.82 |
| C8 | 1.93 | -1.85 | -1.27 |
| O9 | 2.63 | -3.01 | -1.43 |
| C10 | 4.00 | -2.98 | -1.11 |
| C11 | 0.58 | -1.90 | -1.60 |
| C12 | -0.22 | -0.78 | -1.47 |
| N13 | -1.91 | 1.12 | 1.14 |
| C14 | -0.71 | 1.09 | 1.93 |
| C15 | -1.08 | 1.11 | 3.39 |
| F16 | -1.83 | 0.06 | 3.74 |
| F17 | -1.75 | 2.22 | 3.73 |
| F18 | 0.03 | 1.07 | 4.15 |
| H19 | -4.89 | 1.19 | -1.00 |
| H20 | -4.12 | 0.16 | 0.25 |
| H21 | -4.32 | 1.90 | 0.54 |
| H22 | 0.01 | 2.45 | -0.40 |
| H23 | -0.85 | 2.02 | -1.87 |
| H24 | 2.11 | 1.39 | -0.33 |
| H25 | 3.53 | -0.59 | -0.55 |
| H26 | 4.38 | -3.98 | -1.30 |
| H27 | 4.15 | -2.73 | -0.05 |
| H28 | 4.54 | -2.26 | -1.73 |
| H29 | 0.17 | -2.84 | -1.95 |
| H30 | -1.27 | -0.83 | -1.72 |
| H31 | -0.04 | 1.94 | 1.76 |
| H32 | -0.14 | 0.17 | 1.76 |

2.60 eV higher:
| atom | x (Å) | y (Å) | z (Å) |
| --- | --- | --- | --- |
| C1 | -4.14 | 1.20 | -0.25 |
| O2 | -2.77 | 1.43 | -0.91 |
| C3 | -1.83 | 1.34 | -0.07 |
| C4 | -0.50 | 1.56 | -0.90 |
| C5 | 0.24 | 0.42 | -1.00 |
| C6 | 1.66 | 0.52 | -0.71 |
| C7 | 2.50 | -0.68 | -0.73 |
| C8 | 1.94 | -1.87 | -1.31 |
| O9 | 2.63 | -3.02 | -1.46 |
| C10 | 4.07 | -3.00 | -1.06 |
| C11 | 0.56 | -1.92 | -1.59 |
| C12 | -0.19 | -0.81 | -1.52 |
| N13 | -1.86 | 1.09 | 1.16 |
| C14 | -0.66 | 1.16 | 1.91 |
| C15 | -1.05 | 1.14 | 3.42 |
| F16 | -1.87 | 0.06 | 3.75 |
| F17 | -1.81 | 2.19 | 3.71 |
| F18 | 0.10 | 1.05 | 4.17 |
| H19 | -4.88 | 1.25 | -1.00 |
| H20 | -4.09 | 0.21 | 0.28 |
| H21 | -4.28 | 1.84 | 0.62 |
| H22 | -0.06 | 2.47 | -0.52 |
| H23 | -0.87 | 2.00 | -1.86 |
| H24 | 2.14 | 1.36 | -0.31 |
| H25 | 3.50 | -0.60 | -0.55 |
| H26 | 4.28 | -3.96 | -1.32 |
| H27 | 4.23 | -2.73 | -0.07 |
| H28 | 4.54 | -2.24 | -1.72 |
| H29 | 0.15 | -2.87 | -1.94 |
| H30 | -1.23 | -0.83 | -1.69 |
| H31 | -0.09 | 1.93 | 1.73 |
| H32 | -0.12 | 0.17 | 1.80 |